Conformers (computed, isolated molecules, atoms numbered as in the SMILES, hydrogens last, from a machine-learned potential, ±0.4 kJ/mol):

O=C1O[C@@H](C(F)(F)F)C[C@@H]1c1ccccc1:

conformer: shape | ΔE (kJ/mol)
- 1: O3-C4-C5-F6 -178°; C9-C10-C11-C12 104° | 0.0
- 2: O3-C4-C5-F6 59°; C9-C10-C11-C12 74° | 3.6
- 3: O3-C4-C5-F6 -180°; C9-C10-C11-C12 -3° | 4.6

O=C1O[C@@H](C(F)(F)F)C[C@H]1c1ccccc1:

- 1: O3-C4-C5-F6 59°; C9-C10-C11-C12 70° | 0.0
- 2: O3-C4-C5-F6 -62°; C9-C10-C11-C12 174° | 2.7

O=C1O[C@@H](C2CC2)C[C@@H]1C1CC1:

- 1: O3-C4-C5-C6 -84°; C8-C9-C10-C11 -159° | 0.0
- 2: O3-C4-C5-C6 34°; C8-C9-C10-C11 87° | 2.3
- 3: O3-C4-C5-C6 -153°; C8-C9-C10-C11 164° | 2.3
- 4: O3-C4-C5-C6 34°; C8-C9-C10-C11 -160° | 3.3
- 5: O3-C4-C5-C6 -83°; C8-C9-C10-C11 50° | 4.7

O=C1O[C@@H](C2CC2)C[C@@H]1CO:

- 1: O3-C4-C5-C6 -36°; C8-C9-C10-O11 -61°; C9-C10-O11-H23 -75° | 0.0
- 2: O3-C4-C5-C6 97°; C8-C9-C10-O11 179°; C9-C10-O11-H23 53°; hydrogen bond O11-H···O1 2.08 Å | 1.9
- 3: O3-C4-C5-C6 -82°; C8-C9-C10-O11 -179°; C9-C10-O11-H23 45°; hydrogen bond O11-H···O1 2.14 Å | 3.2
- 4: O3-C4-C5-C6 -84°; C8-C9-C10-O11 -52°; C9-C10-O11-H23 -168° | 5.7